**Enthalpies of homolysis (computed, gas phase, 298.15 K, from a machine-learned potential, ±0.5 kcal/mol)**

C=CC1CC(=O)N(C=O)C1

bond: radicals formed | enthalpy of homolysis (kcal/mol)
C-C: vinyl radical ([CH]=C) + O=CN1C[CH]CC1=O | 98.0
C-N: C=CC1C[N]C(=O)C1 + formyl radical ([CH]=O) | 100.2
C-H: [CH]=CC1CC(=O)N(C=O)C1 + hydrogen atom ([H]) | 110.8
C-H: C=[C]C1CC(=O)N(C=O)C1 + hydrogen atom ([H]) | 108.1
C-H: C=C[C]1CC(=O)N(C=O)C1 + hydrogen atom ([H]) | 82.5
C-H: C=CC1[CH]C(=O)N(C=O)C1 + hydrogen atom ([H]) | 94.4
C-H: C=CC1CC(=O)N([C]=O)C1 + hydrogen atom ([H]) | 96.5
C-H: C=CC1[CH]N(C=O)C(=O)C1 + hydrogen atom ([H]) | 94.4

C=CC1CC(=O)N(CC)C1

C-C: vinyl radical ([CH]=C) + CCN1C[CH]CC1=O | 98.8
C-N: C=CC1C[N]C(=O)C1 + ethyl radical ([CH2]C) | 94.5
C-C: [CH2]N1CC(C=C)CC1=O + methyl radical ([CH3]) | 82.7
C-H: [CH]=CC1CC(=O)N(CC)C1 + hydrogen atom ([H]) | 111.4
C-H: C=[C]C1CC(=O)N(CC)C1 + hydrogen atom ([H]) | 108.5
C-H: C=C[C]1CC(=O)N(CC)C1 + hydrogen atom ([H]) | 83.0
C-H: C=CC1[CH]C(=O)N(CC)C1 + hydrogen atom ([H]) | 96.0
C-H: C=CC1CC(=O)N([CH]C)C1 + hydrogen atom ([H]) | 92.7
C-H: [CH2]CN1CC(C=C)CC1=O + hydrogen atom ([H]) | 102.1
C-H: C=CC1[CH]N(CC)C(=O)C1 + hydrogen atom ([H]) | 92.5

C=CC1CC(=O)N(CO)C1

C-C: vinyl radical ([CH]=C) + O=C1C[CH]CN1CO | 99.0
C-N: C=CC1C[N]C(=O)C1 + [CH2]O | 96.1
C-O: [CH2]N1CC(C=C)CC1=O + hydroxyl radical ([OH]) | 91.2
C-H: [CH]=CC1CC(=O)N(CO)C1 + hydrogen atom ([H]) | 111.4
C-H: C=[C]C1CC(=O)N(CO)C1 + hydrogen atom ([H]) | 108.7
C-H: C=C[C]1CC(=O)N(CO)C1 + hydrogen atom ([H]) | 83.3
C-H: C=CC1[CH]C(=O)N(CO)C1 + hydrogen atom ([H]) | 95.9
C-H: C=CC1CC(=O)N([CH]O)C1 + hydrogen atom ([H]) | 92.2
O-H: C=CC1CC(=O)N(C[O])C1 + hydrogen atom ([H]) | 106.9
C-H: C=CC1[CH]N(CO)C(=O)C1 + hydrogen atom ([H]) | 93.8

C=CC1CC(=O)N(Cc2ccccc2)C1

C-C: vinyl radical ([CH]=C) + O=C1C[CH]CN1Cc1ccccc1 | 98.9
C-N: C=CC1C[N]C(=O)C1 + benzyl radical ([CH2]c1ccccc1) | 83.5
C-C: [CH2]N1CC(C=C)CC1=O + phenyl radical ([c]1ccccc1) | 96.3
C-H: [CH]=CC1CC(=O)N(Cc2ccccc2)C1 + hydrogen atom ([H]) | 111.4
C-H: C=[C]C1CC(=O)N(Cc2ccccc2)C1 + hydrogen atom ([H]) | 108.6
C-H: C=C[C]1CC(=O)N(Cc2ccccc2)C1 + hydrogen atom ([H]) | 83.1
C-H: C=CC1[CH]C(=O)N(Cc2ccccc2)C1 + hydrogen atom ([H]) | 95.6
C-H: C=CC1CC(=O)N([CH]c2ccccc2)C1 + hydrogen atom ([H]) | 87.6
C-H: C=CC1CC(=O)N(Cc2[c]cccc2)C1 + hydrogen atom ([H]) | 113.6
C-H: C=CC1CC(=O)N(Cc2c[c]ccc2)C1 + hydrogen atom ([H]) | 112.6
C-H: C=CC1CC(=O)N(Cc2cc[c]cc2)C1 + hydrogen atom ([H]) | 112.8
C-H: C=CC1[CH]N(Cc2ccccc2)C(=O)C1 + hydrogen atom ([H]) | 93.1

C=CC1CC(=O)N(N)C1

C-C: vinyl radical ([CH]=C) + NN1C[CH]CC1=O | 99.1
N-N: C=CC1C[N]C(=O)C1 + amino radical ([NH2]) | 75.9
C-H: [CH]=CC1CC(=O)N(N)C1 + hydrogen atom ([H]) | 111.4
C-H: C=[C]C1CC(=O)N(N)C1 + hydrogen atom ([H]) | 108.6
C-H: C=C[C]1CC(=O)N(N)C1 + hydrogen atom ([H]) | 83.3
C-H: C=CC1[CH]C(=O)N(N)C1 + hydrogen atom ([H]) | 95.5
N-H: C=CC1CC(=O)N([NH])C1 + hydrogen atom ([H]) | 82.4
C-H: C=CC1[CH]N(N)C(=O)C1 + hydrogen atom ([H]) | 93.7

C=CC1CC(=O)N(O)C1

C-C: vinyl radical ([CH]=C) + O=C1C[CH]CN1O | 99.5
N-O: C=CC1C[N]C(=O)C1 + hydroxyl radical ([OH]) | 69.5
C-H: [CH]=CC1CC(=O)N(O)C1 + hydrogen atom ([H]) | 111.5
C-H: C=[C]C1CC(=O)N(O)C1 + hydrogen atom ([H]) | 108.7
C-H: C=C[C]1CC(=O)N(O)C1 + hydrogen atom ([H]) | 83.7
C-H: C=CC1[CH]C(=O)N(O)C1 + hydrogen atom ([H]) | 94.9
O-H: C=CC1CC(=O)N([O])C1 + hydrogen atom ([H]) | 80.0
C-H: C=CC1[CH]N(O)C(=O)C1 + hydrogen atom ([H]) | 93.6

C=CC1CC(=O)N(OC)C1

C-C: vinyl radical ([CH]=C) + CON1C[CH]CC1=O | 99.5
N-O: C=CC1C[N]C(=O)C1 + methoxy radical (C[O]) | 59.8
C-O: C=CC1CC(=O)N([O])C1 + methyl radical ([CH3]) | 57.4
C-H: [CH]=CC1CC(=O)N(OC)C1 + hydrogen atom ([H]) | 111.8
C-H: C=[C]C1CC(=O)N(OC)C1 + hydrogen atom ([H]) | 108.7
C-H: C=C[C]1CC(=O)N(OC)C1 + hydrogen atom ([H]) | 83.6
C-H: C=CC1[CH]C(=O)N(OC)C1 + hydrogen atom ([H]) | 96.4
C-H: [CH2]ON1CC(C=C)CC1=O + hydrogen atom ([H]) | 98.8
C-H: C=CC1[CH]N(OC)C(=O)C1 + hydrogen atom ([H]) | 94.4

C=CC1CC(=O)N(S(C)(=O)=O)C1

C-C: vinyl radical ([CH]=C) + CS(=O)(=O)N1C[CH]CC1=O | 99.2
N-S: C=CC1C[N]C(=O)C1 + C[S](=O)=O | 77.3
C-S: C=CC1CC(=O)N([S](=O)=O)C1 + methyl radical ([CH3]) | 78.5
C-H: [CH]=CC1CC(=O)N(S(C)(=O)=O)C1 + hydrogen atom ([H]) | 111.6
C-H: C=[C]C1CC(=O)N(S(C)(=O)=O)C1 + hydrogen atom ([H]) | 109.0
C-H: C=C[C]1CC(=O)N(S(C)(=O)=O)C1 + hydrogen atom ([H]) | 83.7
C-H: C=CC1[CH]C(=O)N(S(C)(=O)=O)C1 + hydrogen atom ([H]) | 95.6
C-H: [CH2]S(=O)(=O)N1CC(C=C)CC1=O + hydrogen atom ([H]) | 104.7
C-H: C=CC1[CH]N(S(C)(=O)=O)C(=O)C1 + hydrogen atom ([H]) | 96.1